**Torsional profiles of C1CC([C@@H]2CN2)C1 (calculated, isolated molecules, the rest relaxed at each angle, atoms numbered as in the SMILES, hydrogens last, ±0.1 kcal/mol)**

C2-C3-C4-C5 angle (degrees)	relative energy (kcal/mol)
0	2.2
30	1.3
60	2.5
90	3.8
120	0.7
150	0.4
180	2.6
210	3.4
240	1.5
270	0.8
300	2.2
330	3.2